## Enthalpies of homolysis (calculated, gas phase, 298.15 K, machine-learned potential, ±2 kJ/mol)

### O=S(=O)(CF)NCS

| bond | radicals formed | enthalpy of homolysis (kJ/mol) |
| --- | --- | --- |
| C-S | [CH2]NS(=O)(=O)CF + [SH] | 293.6 |
| C-S | O=[S](=O)NCS + [CH2]F | 299.2 |
| N-S | O=[S](=O)CF + [NH]CS | 315.7 |
| C-N | [NH]S(=O)(=O)CF + [CH2]S | 358.6 |
| S-H | O=S(=O)(CF)NC[S] + [H] | 370.2 |
| C-H | O=S(=O)(CF)N[CH]S + [H] | 390.8 |
| C-H | O=S(=O)([CH]F)NCS + [H] | 422.9 |
| N-H | O=S(=O)(CF)[N]CS + [H] | 427.4 |
| C-F | [CH2]S(=O)(=O)NCS + [F] | 455.3 |

### c1nc2c(o1)NCCC2

| bond | radicals formed | enthalpy of homolysis (kJ/mol) |
| --- | --- | --- |
| N-H | c1nc2c(o1)[N]CCC2 + [H] | 324.5 |
| C-H | [CH]1CCNc2ocnc21 + [H] | 366.7 |
| C-H | [CH]1CCc2ncoc2N1 + [H] | 388.3 |
| C-H | [CH]1CNc2ocnc2C1 + [H] | 419.0 |
| C-H | [c]1nc2c(o1)NCCC2 + [H] | 496.6 |

### C#CC(C)COC(C)=O

| bond | radicals formed | enthalpy of homolysis (kJ/mol) |
| --- | --- | --- |
| C-C | C#C[CH]C + [CH2]OC(C)=O | 323.5 |
| C-C | C#C[CH]COC(C)=O + [CH3] | 331.8 |
| C-H | C#C[C](C)COC(C)=O + [H] | 367.9 |
| C-O | C#CC([CH2])C + CC([O])=O | 376.5 |
| C-C | C#CC(C)CO[C]=O + [CH3] | 394.5 |
| C-H | C#CC(C)COC([CH2])=O + [H] | 412.1 |
| C-O | C#CC(C)C[O] + C[C]=O | 414.9 |
| C-H | C#CC(C)[CH]OC(C)=O + [H] | 415.6 |
| C-H | C#CC([CH2])COC(C)=O + [H] | 430.0 |
| C-C | [C]#C + C[CH]COC(C)=O | 517.4 |
| C-H | [C]#CC(C)COC(C)=O + [H] | 557.1 |